# Isomers of C5H9NO3 (computed, gas phase, 298.15 K, ±0.4 kcal/mol)

| isomer | ΔH relative to the lowest isomer listed (kcal/mol) |
| --- | --- |
| NC(=O)CCCC(=O)O | 0.0 |
| CC(=O)NCCC(=O)O | 2.8 |
| CC(=O)OCCC(N)=O | 8.7 |
| COC(=O)CCC(N)=O | 9.9 |
| CC(=O)NCCOC=O | 19.1 |
| C/N=C(/CO)CC(=O)O | 33.0 |
| CC(=O)OC/N=C/CO | 39.8 |
| COC(=O)C/C=N/CO | 43.6 |
| CC(=O)CCC[N+](=O)[O-] | 87.3 |
| O=CCCCC[N+](=O)[O-] | 95.3 |
| O=CCCCCON=O | 97.3 |
| O=[N+]([O-])CCC[C@H]1CO1 | 118.0 |